**Bond dissociation enthalpies of CNC(=O)c1cccc(SC)c1, computed (gas phase, 298.15 K, from a machine-learned potential, ±0.02 eV)**

bond: radicals formed | bond dissociation enthalpy (eV)
- C-H: CNC(=O)c1cc[c]c(SC)c1 + hydrogen atom, [H] | 4.896
- C-H: CNC(=O)c1c[c]cc(SC)c1 + hydrogen atom, [H] | 4.889
- C-H: CNC(=O)c1[c]ccc(SC)c1 + hydrogen atom, [H] | 4.831
- C-H: CNC(=O)c1[c]c(SC)ccc1 + hydrogen atom, [H] | 4.813
- N-H: C[N]C(=O)c1cccc(SC)c1 + hydrogen atom, [H] | 4.591
- C-C: CN[C]=O + CSc1c[c]ccc1 | 4.395
- C-N: C[NH] + CSc1cccc([C]=O)c1 | 4.173
- C-H: [CH2]Sc1cccc(C(=O)NC)c1 + hydrogen atom, [H] | 4.103
- C-N: methyl radical, [CH3] + CSc1cccc(C([NH])=O)c1 | 4.047
- C-H: [CH2]NC(=O)c1cccc(SC)c1 + hydrogen atom, [H] | 4.045
- C-S: CNC(=O)c1c[c]ccc1 + C[S] | 3.771
- C-S: CNC(=O)c1cccc([S])c1 + methyl radical, [CH3] | 2.946